# Vibrations (calculated, gas phase, harmonic)

## C/N=C(\Cc1ccc(C#N)cc1)SC, C11H12N2S

Vibrational wavenumbers, cm⁻¹: 20, 42, 52, 93, 106, 124, 148, 153, 197, 235, 247, 264, 340, 384, 407, 420, 452, 469, 548, 550, 578, 654, 707, 726, 750, 792, 827, 855, 860, 922, 977, 982, 982, 995, 1030, 1042, 1094, 1120, 1132, 1161, 1200, 1215, 1220, 1241, 1311, 1330, 1353, 1356, 1435, 1444, 1461, 1477, 1478, 1488, 1518, 1548, 1611, 1659, 1681, 2281, 3015, 3044, 3062, 3083, 3091, 3128, 3163, 3163, 3181, 3182, 3208, 3209
Zero-point energy: 5.596 eV
Entropy at 298.15 K (vibrations below 60 cm^-1 counted as 60): 505.0 J/(mol K)
Rotational constants (GHz): 1.413, 0.285, 0.270

## C/N=C(\Cc1ccc(C#N)cc1)c1ccccc1, C16H14N2

Vibrational wavenumbers, cm⁻¹: 18, 33, 41, 80, 91, 109, 131, 149, 186, 228, 269, 276, 359, 395, 400, 408, 410, 436, 443, 507, 549, 552, 602, 627, 653, 656, 704, 714, 741, 768, 796, 835, 852, 859, 862, 931, 945, 977, 994, 996, 1012, 1015, 1023, 1041, 1051, 1091, 1100, 1111, 1132, 1158, 1174, 1197, 1200, 1206, 1213, 1228, 1290, 1322, 1328, 1334, 1354, 1365, 1434, 1445, 1479, 1482, 1503, 1524, 1533, 1547, 1610, 1626, 1649, 1659, 1688, 2280, 3011, 3059, 3077, 3099, 3131, 3180, 3182, 3186, 3189, 3198, 3208, 3209, 3210, 3216
Zero-point energy: 7.014 eV
Entropy at 298.15 K (vibrations below 60 cm^-1 counted as 60): 529.5 J/(mol K)
Rotational constants (GHz): 0.700, 0.237, 0.201

## C/N=C(/Cc1ccc(C(F)(F)F)cc1)C(C)(C)C, C14H18F3N

Vibrational wavenumbers, cm⁻¹: 4, 28, 37, 56, 66, 106, 154, 176, 203, 219, 227, 244, 266, 274, 289, 311, 342, 353, 365, 388, 403, 411, 419, 426, 450, 503, 581, 586, 608, 615, 643, 664, 716, 754, 783, 832, 855, 860, 869, 924, 951, 955, 964, 979, 1000, 1034, 1038, 1050, 1065, 1090, 1100, 1110, 1129, 1174, 1176, 1203, 1205, 1222, 1223, 1243, 1256, 1299, 1310, 1338, 1357, 1360, 1400, 1404, 1429, 1442, 1448, 1480, 1484, 1493, 1496, 1504, 1507, 1517, 1530, 1535, 1556, 1628, 1666, 1695, 3033, 3035, 3037, 3040, 3070, 3101, 3105, 3107, 3109, 3117, 3123, 3131, 3135, 3163, 3177, 3185, 3202, 3215
Zero-point energy: 8.067 eV
Entropy at 298.15 K (vibrations below 60 cm^-1 counted as 60): 568.1 J/(mol K)
Rotational constants (GHz): 0.904, 0.188, 0.182